Computed bond strengths of C#CCC1C2C(Cl)C12 (isolated molecules, 298.15 K, ±1.9 kJ/mol)

bond: radicals formed | bond dissociation enthalpy (kJ/mol)
C-H: [C]#CCC1C2C(Cl)C12 + hydrogen atom ([H]) | 558
C-C: [C]#C + [CH2]C1C2C(Cl)C12 | 521
C-H: C#CCC1[C]2C(Cl)C21 + hydrogen atom ([H]) | 472
C-H: C#CC[C]1C2C(Cl)C12 + hydrogen atom ([H]) | 424
C-H: C#CCC1C2[C](Cl)C12 + hydrogen atom ([H]) | 422
C-H: C#C[CH]C1C2C(Cl)C12 + hydrogen atom ([H]) | 364
C-Cl: C#CCC1C2[CH]C21 + chlorine atom ([Cl]) | 362
C-C: C#C[CH2] + ClC1C2[CH]C12 | 342